## Computed electron affinities of radicals (gas phase, 298.15 K, machine-learned potential, ±0.5 kcal/mol)

| radical | anion | electron affinity (kcal/mol) |
| --- | --- | --- |
| O=C1[CH]CCN1Cc1ccccc1 | O=C1[CH-]CCN1Cc1ccccc1 | 36.2 |
| O=C1[CH]CCN1F | O=C1[CH-]CCN1F | 47.6 |
| O=C[C]1CC(=O)N(CO)C1 | O=C[C-]1CC(=O)N(CO)C1 | 50.4 |
| O=CC1[CH]C(=O)N(CO)C1 | O=CC1[CH-]C(=O)N(CO)C1 | 53.1 |
| [O]CN1CC(C=O)CC1=O | O=CC1CC(=O)N(C[O-])C1 | 62.1 |
| O=C[C]1CC(=O)N(Cc2ccccc2)C1 | O=C[C-]1CC(=O)N(Cc2ccccc2)C1 | 47.8 |
| O=CC1[CH]C(=O)N(Cc2ccccc2)C1 | O=CC1[CH-]C(=O)N(Cc2ccccc2)C1 | 49.4 |
| O=C[C]1CC(=O)N(Cl)C1 | O=C[C-]1CC(=O)N(Cl)C1 | 54.9 |
| O=CC1[CH]C(=O)N(Cl)C1 | O=CC1[CH-]C(=O)N(Cl)C1 | 58.8 |
| O=C[C]1CC(=O)N(F)C1 | O=C[C-]1CC(=O)N(F)C1 | 57.2 |
| O=CC1[CH]C(=O)N(F)C1 | O=CC1[CH-]C(=O)N(F)C1 | 61.8 |
| O=C[C]1CC(=O)N(O)C1 | O=C[C-]1CC(=O)N(O)C1 | 53.3 |
| O=CC1[CH]C(=O)N(O)C1 | O=CC1[CH-]C(=O)N(O)C1 | 57.7 |
| [O]N1CC(C=O)CC1=O | O=CC1CC(=O)N([O-])C1 | 45.4 |
| O=C[C]1CC(=O)N(S)C1 | O=C[C-]1CC(=O)N(S)C1 | 52.6 |
| O=CC1[CH]C(=O)N(S)C1 | O=CC1[CH-]C(=O)N(S)C1 | 50.8 |
| O=CC1CC(=O)N([S])C1 | O=CC1CC(=O)N([S-])C1 | 54.7 |
| O=C[C]1CC(=O)N([N+](=O)[O-])C1 | O=C[C-]1CC(=O)N([N+](=O)[O-])C1 | 60.7 |
| O=CC1[CH]C(=O)N([N+](=O)[O-])C1 | O=CC1[CH-]C(=O)N([N+](=O)[O-])C1 | 68.4 |
| O=C[C]1CC(=O)N(c2ccccc2)C1 | O=C[C-]1CC(=O)N(c2ccccc2)C1 | 51.6 |
| O=CC1[CH]C(=O)N(c2ccccc2)C1 | O=CC1[CH-]C(=O)N(c2ccccc2)C1 | 53.8 |
| O=CN1CC(C(F)(F)F)[CH]C1=O | O=CN1CC(C(F)(F)F)[CH-]C1=O | 63.8 |
| [O]CC1CC(=O)N(C=O)C1 | O=CN1CC(C[O-])CC1=O | 61.5 |
| O=CN1CC(CO)[CH]C1=O | O=CN1CC(CO)[CH-]C1=O | 58.3 |